# Enthalpies of isomers, computed (isolated molecules, 298.15 K)

## C5H7ClO2 (±0.18 kcal/mol)

isomer	ΔH relative to the lowest isomer listed (kcal/mol)
O=C[C@H](CCl)[C@H]1CO1	0.0
O=C[C@H](CCl)[C@@H]1CO1	0.4

## C13H17N3O2 (±0.3 kcal/mol)

isomer	ΔH relative to the lowest isomer listed (kcal/mol)
O=C(Nc1ccccn1)N[C@]12CCCCC[C@H]1O2	0.0
O=C(Nc1ccccn1)N[C@]12CCCCC[C@@H]1O2	18.5

## C6H14N2O2 (±0.5 kcal/mol)

isomer	ΔH relative to the lowest isomer listed (kcal/mol)
CC(C)(C)N(CN)C(=O)O	0.0
CNC[C@H]1C[C@H](O)OCN1	31.0
CO[C@H]1OC[C@H](CN)[C@H]1N	34.9
ON[C@H]1CC[C@@H](O)CCN1	59.1
CO[C@H]1COC[C@@H](NN)C1	62.1

## C6H12NO2PS (±0.2 kcal/mol)

isomer	ΔH relative to the lowest isomer listed (kcal/mol)
CP(C)CC(=O)/N=C\[S@](C)=O	0.0
CP(C)CC(=O)/N=C/[S@](C)=O	1.6